**Computed enthalpies of isomers (isolated molecules, 298.15 K)**

C19H22O (±4 kJ/mol)

| isomer | ΔH relative to the lowest isomer listed (kJ/mol) |
| --- | --- |
| c1ccc2c(O[C@]34CCCC[C@@H]3CCC4)cccc2c1 | 0 |
| O[C@H](c1ccccc1)[C@@H]1CCCc2ccccc2CC1 | 20 |
| c1ccc2cc(O[C@@H]3CC[C@H]4CC[C@H]4CC3)ccc2c1 | 89 |

C8H10O4 (±0.9 kJ/mol)

| isomer | ΔH relative to the lowest isomer listed (kJ/mol) |
| --- | --- |
| C=CO[C@H](/C=C/C(=O)O)[C@@H]1CO1 | 0 |
| C=CO[C@H](/C=C/C(=O)O)[C@H]1CO1 | 0 |
| C=CO[C@H](/C=C\C(=O)O)[C@H]1CO1 | 3 |
| C=CO[C@H](/C=C\C(=O)O)[C@@H]1CO1 | 5 |